## Calculated reaction thermochemistry (isolated molecules, 298.15 K, ±0.8 kcal/mol)

| reaction | ΔH (kcal/mol) | ΔG (kcal/mol) |
| --- | --- | --- |
| COC(=O)c1cc2ccc(Cl)cc2o1 + ClCl -> O=C(OCCl)c1cc2ccc(Cl)cc2o1 + Cl | -27.6 | -26.6 |
| COC(=O)c1cc2ccc(Cl)cc2o1 + C -> COC=O + Cc1cc2ccc(Cl)cc2o1 | 4.4 | 2.2 |